Distorted molecules, calculated positions (Å), displacements from the relaxed shape (Å), forces (eV/Å, ±0.009) and work on the way back, half of force times distance (eV). Atoms in the order of the SMILES, hydrogens last

C#CC[C@@H](O)[C@H](O)CS

| atom | x (Å) | y (Å) | z (Å) | dx (Å) | dy (Å) | dz (Å) | Fx (eV/Å) | Fy (eV/Å) | Fz (eV/Å) | work (eV) |
| --- | --- | --- | --- | --- | --- | --- | --- | --- | --- | --- |
| C1 | -1.521 | 1.661 | 2.454 | 0.000 | 0.000 | 0.000 | -0.023 | -0.007 | -0.003 | 0.000 |
| C2 | -0.493 | 1.582 | 1.829 | 0.000 | 0.000 | 0.000 | 0.020 | 0.064 | 0.112 | 0.000 |
| C3 | 0.724 | 1.471 | 1.031 | 0.000 | 0.000 | 0.000 | -0.580 | 0.301 | -0.617 | 0.000 |
| C4 | 0.401 | 0.902 | -0.389 | -0.062 | 0.046 | -0.041 | 4.616 | -3.495 | 2.943 | 0.284 |
| O5 | 1.626 | 0.935 | -1.146 | 0.000 | 0.000 | 0.000 | -0.702 | 0.596 | -0.334 | 0.000 |
| C6 | -0.001 | -0.592 | -0.241 | 0.000 | 0.000 | 0.000 | -0.467 | 0.499 | -0.323 | 0.000 |
| O7 | 1.117 | -1.318 | 0.243 | 0.000 | 0.000 | 0.000 | -0.002 | 0.422 | -0.043 | 0.000 |
| C8 | -0.461 | -1.117 | -1.592 | 0.000 | 0.000 | 0.000 | -0.024 | -0.088 | 0.040 | 0.000 |
| S9 | -0.802 | -2.897 | -1.571 | 0.000 | 0.000 | 0.000 | -0.021 | -0.037 | -0.005 | 0.000 |
| H10 | -2.417 | 1.740 | 3.018 | 0.000 | 0.000 | 0.000 | -0.007 | -0.002 | 0.003 | 0.000 |
| H11 | 1.459 | 0.861 | 1.557 | 0.000 | 0.000 | 0.000 | -0.059 | -0.142 | -0.262 | 0.000 |
| H12 | 1.158 | 2.458 | 0.879 | 0.000 | 0.000 | 0.000 | 0.015 | 0.028 | 0.071 | 0.000 |
| H13 | -0.307 | 1.439 | -0.855 | 0.000 | 0.000 | 0.000 | -2.402 | 1.935 | -1.745 | 0.000 |
| H14 | 2.204 | 0.228 | -0.841 | 0.000 | 0.000 | 0.000 | -0.330 | -0.049 | 0.221 | 0.000 |
| H15 | -0.829 | -0.648 | 0.474 | 0.000 | 0.000 | 0.000 | 0.005 | -0.059 | -0.002 | 0.000 |
| H16 | 0.933 | -2.253 | 0.095 | 0.000 | 0.000 | 0.000 | -0.052 | 0.040 | -0.034 | 0.000 |
| H17 | -1.342 | -0.576 | -1.931 | 0.000 | 0.000 | 0.000 | -0.011 | -0.006 | -0.006 | 0.000 |
| H18 | 0.331 | -0.982 | -2.327 | 0.000 | 0.000 | 0.000 | 0.008 | -0.001 | -0.003 | 0.000 |
| H19 | -1.841 | -2.846 | -0.727 | 0.000 | 0.000 | 0.000 | 0.017 | 0.001 | -0.013 | 0.000 |

Sum of the work: 0.284 eV. Energy above the relaxed shape: 0.271 eV

CC(=O)OCOCOCC(=O)O

| atom | x (Å) | y (Å) | z (Å) | dx (Å) | dy (Å) | dz (Å) | Fx (eV/Å) | Fy (eV/Å) | Fz (eV/Å) | work (eV) |
| --- | --- | --- | --- | --- | --- | --- | --- | --- | --- | --- |
| C1 | 2.077 | -1.152 | -0.914 | -0.031 | 0.037 | -0.076 | 0.986 | -1.196 | 6.747 | 0.294 |
| C2 | 1.682 | 0.132 | -0.137 | -0.025 | 0.050 | 0.029 | 1.174 | -5.933 | 1.308 | 0.144 |
| O3 | 1.423 | 1.095 | -0.697 | -0.019 | -0.027 | 0.008 | -1.245 | 4.914 | -1.820 | 0.062 |
| O4 | 1.581 | -0.071 | 1.242 | -0.062 | 0.014 | 0.058 | 0.249 | -1.803 | -2.635 | 0.097 |
| C5 | 1.015 | 0.958 | 1.933 | -0.115 | -0.055 | 0.015 | 7.685 | 4.328 | 0.924 | 0.554 |
| O6 | -0.213 | 1.249 | 1.826 | 0.025 | 0.025 | 0.108 | -5.742 | -0.792 | -1.294 | 0.152 |
| C7 | -0.998 | 0.041 | 1.752 | 0.033 | -0.028 | 0.002 | -1.537 | 2.120 | 6.363 | 0.049 |
| O8 | -1.150 | -0.492 | 0.620 | -0.048 | 0.064 | 0.121 | 0.719 | -2.303 | -6.757 | 0.500 |
| C9 | -1.724 | 0.305 | -0.443 | -0.015 | 0.039 | 0.021 | 0.550 | -3.417 | -0.338 | 0.074 |
| C10 | -1.527 | -0.482 | -1.845 | 0.034 | -0.104 | -0.029 | -7.941 | 13.431 | 5.540 | 0.914 |
| O11 | -0.894 | -1.337 | -2.026 | 0.044 | 0.034 | 0.044 | 7.436 | -11.051 | -3.168 | 0.094 |
| O12 | -2.232 | 0.357 | -2.694 | -0.001 | 0.020 | 0.046 | 1.065 | -3.130 | -3.278 | 0.107 |
| H13 | 2.502 | -0.986 | -1.793 | 0.054 | -0.011 | 0.052 | 1.270 | 1.051 | -3.847 | 0.072 |
| H14 | 1.269 | -1.833 | -0.902 | 0.046 | -0.009 | -0.014 | -1.110 | -0.376 | -0.424 | 0.021 |
| H15 | 2.862 | -1.753 | -0.286 | -0.015 | -0.053 | -0.022 | -1.175 | 1.229 | -0.936 | 0.013 |
| H16 | 1.411 | 0.814 | 2.925 | 0.076 | 0.061 | -0.031 | -0.436 | -0.439 | 0.916 | 0.044 |
| H17 | 1.569 | 1.931 | 1.595 | -0.053 | -0.004 | -0.031 | -0.617 | -1.344 | 0.509 | -0.011 |
| H18 | -0.568 | -0.701 | 2.500 | 0.060 | -0.024 | 0.067 | -0.483 | 0.753 | -1.002 | 0.057 |
| H19 | -2.006 | 0.361 | 2.073 | 0.015 | -0.037 | 0.003 | 0.360 | 0.266 | 0.789 | 0.001 |
| H20 | -1.300 | 1.247 | -0.547 | -0.072 | 0.002 | -0.035 | 1.092 | 1.609 | -0.011 | 0.038 |
| H21 | -2.751 | 0.397 | -0.250 | 0.023 | -0.014 | 0.007 | -1.571 | 0.205 | 0.189 | 0.019 |
| H22 | -2.076 | -0.144 | -3.604 | -0.002 | -0.046 | -0.017 | -0.728 | 1.880 | 2.228 | 0.061 |

Sum of the work: 3.354 eV. Energy above the relaxed shape: 3.215 eV

CO/C(C[Si](C)(C)C)=N\CBr

| atom | x (Å) | y (Å) | z (Å) | dx (Å) | dy (Å) | dz (Å) | Fx (eV/Å) | Fy (eV/Å) | Fz (eV/Å) | work (eV) |
| --- | --- | --- | --- | --- | --- | --- | --- | --- | --- | --- |
| C1 | -0.559 | -2.521 | 0.964 | 0.023 | 0.033 | 0.023 | -1.492 | -0.497 | -2.253 | 0.051 |
| O2 | -0.192 | -1.399 | 1.661 | 0.022 | 0.013 | -0.044 | 0.705 | 0.901 | 1.492 | 0.019 |
| C3 | -0.630 | -0.167 | 1.331 | 0.004 | 0.014 | -0.002 | -0.503 | -1.196 | -1.554 | 0.008 |
| C4 | -1.241 | 0.030 | -0.005 | 0.020 | 0.007 | -0.005 | -0.476 | -0.267 | -0.348 | 0.005 |
| Si5 | 0.049 | 0.595 | -1.284 | 0.005 | 0.027 | -0.006 | 0.243 | -1.127 | -0.270 | 0.014 |
| C6 | 1.541 | -0.592 | -1.221 | 0.025 | -0.014 | -0.009 | -0.455 | 0.404 | 0.587 | 0.011 |
| C7 | 0.576 | 2.303 | -0.866 | 0.003 | 0.002 | -0.001 | -0.749 | 0.094 | 0.321 | 0.001 |
| C8 | -0.758 | 0.475 | -2.987 | 0.011 | -0.019 | -0.029 | -0.702 | 2.288 | 0.911 | 0.039 |
| N9 | -0.440 | 0.828 | 2.062 | -0.040 | 0.004 | -0.024 | 1.303 | 1.155 | 2.355 | 0.052 |
| C10 | 0.320 | 0.585 | 3.304 | 0.030 | 0.004 | -0.005 | -1.145 | -1.555 | -1.195 | 0.017 |
| Br11 | 2.211 | 0.381 | 3.000 | -0.027 | -0.033 | -0.006 | 0.523 | 0.083 | -0.198 | 0.008 |
| H12 | -0.231 | -2.459 | -0.092 | -0.026 | 0.032 | -0.016 | 0.018 | -0.203 | 0.505 | 0.008 |
| H13 | -0.135 | -3.380 | 1.423 | -0.015 | 0.017 | -0.021 | 0.530 | -0.478 | 0.467 | 0.013 |
| H14 | -1.659 | -2.672 | 0.927 | 0.004 | 0.015 | -0.004 | 0.495 | 0.171 | 0.213 | -0.002 |
| H15 | -1.792 | -0.854 | -0.353 | 0.010 | -0.004 | 0.003 | 0.203 | 0.208 | 0.015 | -0.001 |
| H16 | -1.964 | 0.837 | 0.082 | 0.000 | -0.014 | -0.007 | -0.026 | 0.125 | -0.005 | 0.001 |
| H17 | 2.344 | -0.226 | -1.860 | 0.027 | -0.039 | -0.019 | 0.067 | 0.033 | 0.040 | 0.000 |
| H18 | 1.258 | -1.583 | -1.580 | -0.023 | -0.002 | -0.007 | 0.069 | 0.000 | 0.089 | 0.001 |
| H19 | 1.913 | -0.662 | -0.174 | 0.007 | -0.001 | 0.021 | -0.134 | -0.041 | -0.689 | 0.008 |
| H20 | 1.307 | 2.628 | -1.575 | -0.018 | -0.025 | -0.002 | 0.522 | 0.394 | -0.427 | 0.009 |
| H21 | 0.988 | 2.341 | 0.137 | -0.008 | 0.002 | -0.002 | 0.111 | 0.008 | 0.120 | 0.001 |
| H22 | -0.290 | 2.975 | -0.894 | -0.018 | -0.015 | 0.003 | 0.222 | -0.015 | -0.038 | 0.002 |
| H23 | -1.090 | -0.503 | -3.194 | -0.014 | 0.020 | 0.013 | -0.147 | -1.244 | -0.430 | 0.014 |
| H24 | -0.069 | 0.861 | -3.743 | 0.017 | 0.025 | -0.007 | -0.208 | -0.213 | -0.077 | 0.004 |
| H25 | -1.694 | 1.126 | -2.986 | -0.039 | -0.003 | 0.007 | 1.170 | -0.638 | -0.107 | 0.022 |
| H26 | 0.218 | 1.385 | 3.968 | 0.013 | -0.052 | 0.004 | -0.141 | 1.259 | 0.721 | 0.032 |
| H27 | 0.036 | -0.352 | 3.805 | 0.019 | -0.011 | -0.007 | -0.006 | 0.350 | -0.247 | 0.001 |

Sum of the work: 0.339 eV. Energy above the relaxed shape: 0.340 eV

Nc1ccc([C@@H]2C(=O)OC[C@@H]2C(=O)O)cc1

| atom | x (Å) | y (Å) | z (Å) | dx (Å) | dy (Å) | dz (Å) | Fx (eV/Å) | Fy (eV/Å) | Fz (eV/Å) | work (eV) |
| --- | --- | --- | --- | --- | --- | --- | --- | --- | --- | --- |
| N1 | 3.435 | 1.600 | 1.640 | -0.058 | 0.035 | -0.059 | 0.171 | 3.170 | 1.979 | 0.008 |
| C2 | 2.132 | 1.118 | 1.319 | -0.109 | 0.076 | -0.058 | 13.888 | -9.553 | 1.253 | 1.156 |
| C3 | 1.980 | -0.304 | 1.040 | -0.113 | 0.005 | -0.019 | 11.496 | 3.265 | 3.131 | 0.671 |
| C4 | 0.894 | -0.755 | 0.671 | 0.036 | 0.060 | -0.011 | -9.147 | -6.573 | -2.831 | 0.346 |
| C5 | -0.306 | 0.049 | 0.653 | -0.042 | 0.039 | 0.047 | 0.697 | -1.124 | -0.162 | 0.040 |
| C6 | -1.686 | -0.651 | 0.235 | -0.075 | -0.151 | 0.086 | 1.675 | 5.620 | -2.740 | 0.605 |
| C7 | -1.793 | -2.140 | 0.584 | 0.011 | -0.180 | 0.042 | 9.585 | 11.587 | -27.351 | 1.564 |
| O8 | -2.149 | -2.366 | 1.490 | -0.056 | 0.030 | -0.125 | -11.193 | -9.954 | 30.238 | 1.726 |
| O9 | -1.564 | -2.861 | -0.480 | 0.012 | -0.102 | 0.052 | 1.669 | -0.707 | -4.087 | 0.060 |
| C10 | -1.141 | -1.970 | -1.684 | 0.099 | 0.005 | 0.003 | -7.529 | 0.685 | 2.026 | 0.368 |
| C11 | -1.820 | -0.514 | -1.430 | -0.054 | 0.065 | -0.045 | 2.852 | -4.118 | 2.358 | 0.264 |
| C12 | -1.130 | 0.514 | -2.220 | -0.090 | 0.013 | -0.084 | 2.093 | -2.663 | 2.001 | 0.196 |
| O13 | -0.091 | 0.340 | -2.769 | -0.025 | -0.004 | 0.052 | 1.696 | -0.604 | -1.772 | 0.066 |
| O14 | -1.613 | 1.652 | -2.016 | 0.013 | -0.048 | -0.067 | -3.369 | 3.661 | 1.032 | 0.144 |
| C15 | -0.010 | 1.368 | 1.004 | 0.102 | 0.011 | 0.070 | -10.138 | -1.988 | -2.990 | 0.633 |
| C16 | 1.167 | 1.786 | 1.325 | 0.047 | -0.084 | 0.012 | -7.861 | 15.011 | 2.099 | 0.803 |
| H17 | 3.552 | 2.450 | 2.400 | 0.086 | 0.051 | 0.139 | -1.205 | -2.643 | -2.746 | 0.310 |
| H18 | 4.033 | 0.922 | 2.031 | -0.109 | 0.031 | -0.040 | 0.596 | -1.211 | 0.120 | 0.054 |
| H19 | 3.037 | -0.865 | 1.243 | 0.086 | 0.103 | 0.131 | -2.911 | 0.783 | -0.895 | 0.143 |
| H20 | 0.722 | -1.912 | 0.417 | -0.052 | -0.040 | -0.047 | 0.726 | 2.510 | 0.651 | 0.084 |
| H21 | -2.493 | 0.034 | 0.604 | -0.096 | -0.061 | -0.002 | 0.504 | -1.245 | 0.312 | -0.013 |
| H22 | -1.626 | -2.373 | -2.536 | 0.086 | 0.066 | 0.012 | -0.357 | -0.921 | -0.584 | 0.049 |
| H23 | -0.184 | -1.958 | -1.826 | -0.023 | 0.008 | -0.002 | 5.636 | 0.170 | -0.149 | 0.064 |
| H24 | -2.804 | -0.504 | -1.733 | 0.022 | 0.005 | -0.104 | -2.406 | -0.386 | -0.233 | 0.015 |
| H25 | -1.087 | 2.329 | -2.402 | 0.003 | -0.013 | 0.030 | 0.846 | 0.798 | -0.688 | 0.014 |
| H26 | -0.943 | 2.036 | 0.836 | 0.028 | 0.022 | -0.057 | 1.846 | -0.620 | 0.851 | 0.005 |
| H27 | 1.214 | 2.974 | 1.637 | 0.001 | 0.055 | 0.073 | 0.137 | -2.948 | -0.823 | 0.111 |

Sum of the work: 9.487 eV. Energy above the relaxed shape: 8.731 eV